Calculated geometry and vibrations (isolated molecules, Å, at the energy minimum):

C1CN[C@H]2CN[C@@H]3NNC[C@@]32C1, C8H16N4

Vibrational wavenumbers, cm⁻¹: 90, 160, 178, 241, 273, 303, 354, 358, 432, 454, 455, 522, 563, 610, 659, 694, 786, 797, 860, 874, 884, 889, 926, 936, 952, 958, 987, 1004, 1030, 1038, 1062, 1086, 1104, 1117, 1134, 1148, 1167, 1183, 1204, 1218, 1240, 1250, 1274, 1286, 1318, 1329, 1336, 1357, 1359, 1369, 1376, 1388, 1390, 1418, 1439, 1460, 1485, 1488, 1500, 1506, 1515, 1520, 3004, 3010, 3016, 3023, 3032, 3048, 3062, 3073, 3076, 3086, 3087, 3097, 3470, 3490, 3494, 3554
Zero-point energy: 669 kJ/mol
Entropy at 298.15 K (vibrations below 60 cm^-1 counted as 60): 395.1 J/(mol K)
Rotational constants (GHz): 1.663, 0.897, 0.754

28
C8H16N4
C -1.03 2.11 -0.53
C -0.64 2.38 0.92
N -0.48 1.16 1.70
C 0.50 0.24 1.13
C 0.25 -1.14 1.71
N -0.92 -1.57 0.94
C -0.76 -1.13 -0.45
N -0.21 -2.09 -1.40
N 1.20 -2.18 -0.99
C 1.56 -0.76 -0.97
C 0.34 -0.03 -0.38
C 0.03 1.23 -1.18
H -2.00 1.60 -0.55
H -1.14 3.04 -1.08
H -1.39 3.00 1.41
H 0.30 2.93 0.95
H -1.37 0.67 1.75
H 1.50 0.62 1.35
H 0.01 -1.09 2.78
H 1.12 -1.79 1.56
H -1.09 -2.56 1.00
H -1.71 -0.78 -0.84
H -0.62 -3.00 -1.22
H 1.67 -2.62 -1.78
H 1.75 -0.37 -1.98
H 2.46 -0.62 -0.36
H 0.95 1.81 -1.28
H -0.26 0.94 -2.20

N#CCC[C@H](N)c1ccc([N+](=O)[O-])cc1, C10H11N3O2

Vibrational wavenumbers, cm⁻¹: 30, 38, 62, 64, 106, 151, 166, 230, 237, 277, 285, 332, 370, 381, 413, 421, 503, 532, 540, 595, 633, 648, 712, 763, 772, 832, 854, 861, 872, 884, 900, 992, 1006, 1019, 1024, 1034, 1075, 1108, 1123, 1133, 1181, 1195, 1222, 1235, 1280, 1323, 1342, 1353, 1364, 1386, 1400, 1414, 1458, 1479, 1491, 1533, 1586, 1648, 1655, 1661, 2294, 2997, 3045, 3067, 3101, 3117, 3184, 3204, 3234, 3235, 3498, 3585
Zero-point energy: 537 kJ/mol
Entropy at 298.15 K (vibrations below 60 cm^-1 counted as 60): 494.3 J/(mol K)
Rotational constants (GHz): 1.120, 0.325, 0.279

26
C10H11N3O2
N -3.94 -0.78 0.03
C -2.95 -1.29 -0.29
C -1.69 -1.88 -0.71
C -1.02 -1.08 -1.83
C -0.75 0.38 -1.47
N -0.07 1.00 -2.61
C 0.12 0.48 -0.24
C 1.49 0.23 -0.32
C 2.28 0.27 0.81
C 1.69 0.58 2.03
N 2.52 0.64 3.23
O 1.98 0.96 4.28
O 3.71 0.37 3.11
C 0.33 0.85 2.14
C -0.45 0.80 0.99
H -1.03 -1.93 0.16
H -1.88 -2.90 -1.04
H -1.66 -1.11 -2.72
H -0.08 -1.56 -2.09
H -1.71 0.86 -1.24
H -0.65 0.94 -3.44
H 0.09 1.98 -2.43
H 1.93 0.00 -1.28
H 3.34 0.08 0.78
H -0.09 1.09 3.10
H -1.51 1.00 1.06

O=S(=O)([C@H]1CCOC1)[C@H]1c2c(Cl)cc(O)cc2[C@H](Cl)C[C@H]1Br, C14H15BrCl2O4S

Vibrational wavenumbers, cm⁻¹: 29, 34, 41, 57, 73, 87, 102, 117, 126, 146, 156, 197, 210, 223, 239, 254, 264, 278, 296, 307, 352, 356, 369, 389, 426, 465, 492, 504, 521, 538, 571, 602, 607, 633, 651, 659, 676, 720, 756, 759, 793, 851, 860, 880, 884, 899, 940, 944, 953, 973, 984, 1005, 1032, 1057, 1070, 1094, 1132, 1134, 1164, 1170, 1178, 1197, 1208, 1214, 1216, 1243, 1250, 1253, 1257, 1265, 1294, 1307, 1312, 1317, 1330, 1334, 1348, 1365, 1371, 1378, 1405, 1412, 1479, 1492, 1493, 1512, 1513, 1527, 1632, 1654, 3026, 3029, 3085, 3086, 3092, 3097, 3115, 3124, 3133, 3142, 3153, 3157, 3168, 3224, 3838
Zero-point energy: 732 kJ/mol
Entropy at 298.15 K (vibrations below 60 cm^-1 counted as 60): 630.5 J/(mol K)
Rotational constants (GHz): 0.247, 0.167, 0.117

37
C14H15BrCl2O4S
O 1.69 1.20 -0.77
S 1.04 -0.08 -0.70
O 1.49 -1.03 0.27
C 1.17 -0.86 -2.30
C 2.63 -1.32 -2.49
C 2.49 -2.84 -2.44
O 1.22 -3.10 -3.01
C 0.35 -2.16 -2.42
C -0.76 0.17 -0.38
C -0.92 0.22 1.12
C -1.00 -0.95 1.89
Cl -1.14 -2.50 1.13
C -1.01 -0.93 3.27
C -0.97 0.30 3.93
O -0.96 0.27 5.29
C -0.96 1.48 3.20
C -0.96 1.44 1.80
C -1.11 2.75 1.08
Cl -2.81 3.32 1.35
C -0.85 2.70 -0.42
C -1.41 1.41 -0.98
Br -1.33 1.44 -2.93
H 0.88 -0.11 -3.03
H 3.30 -0.93 -1.73
H 2.98 -1.00 -3.46
H 2.53 -3.20 -1.41
H 3.24 -3.37 -3.04
H -0.52 -2.04 -3.06
H 0.04 -2.50 -1.43
H -1.24 -0.73 -0.77
H -1.07 -1.84 3.84
H -0.95 1.17 5.62
H -1.00 2.43 3.70
H -0.49 3.52 1.54
H -1.33 3.55 -0.90
H 0.22 2.75 -0.60
H -2.47 1.34 -0.78